Computed conformers (isolated molecules, atoms numbered as in the SMILES, hydrogens last, ±0.004 eV)

**C[Si](C)(C)[C@H]1CC[C@@H](CC(=O)O)CC1**

conformer: shape | relative energy (eV)
- 1: C1-Si2-C5-C6 57°; C7-C8-C9-C10 -167°; C8-C9-C10-O11 15°; C9-C10-O12-H32 -178°; Si2 on C5 equatorial; C9 on C8 axial | 0.000
- 2: C1-Si2-C5-C6 -67°; C7-C8-C9-C10 74°; C8-C9-C10-O11 -85°; C9-C10-O12-H32 180°; Si2 on C5 equatorial; C9 on C8 axial | 0.135
- 3: C1-Si2-C5-C6 50°; C7-C8-C9-C10 -70°; C8-C9-C10-O11 -16°; C9-C10-O12-H32 178° | 0.172
- 4: C1-Si2-C5-C6 -68°; C7-C8-C9-C10 -173°; C8-C9-C10-O11 19°; C9-C10-O12-H32 -178° | 0.180
- 5: C1-Si2-C5-C6 -63°; C7-C8-C9-C10 -71°; C8-C9-C10-O11 -10°; C9-C10-O12-H32 -2°; Si2 on C5 equatorial; C9 on C8 axial | 0.206

**C[Si](C)(C)[C@H]1CC[C@H](CC(=O)O)CC1**

- 1: C1-Si2-C5-C6 177°; C7-C8-C9-C10 168°; C8-C9-C10-O11 -19°; C9-C10-O12-H32 177°; Si2 on C5 equatorial; C9 on C8 equatorial | 0.000
- 2: C1-Si2-C5-C6 -64°; C7-C8-C9-C10 179°; C8-C9-C10-O11 116°; C9-C10-O12-H32 179°; Si2 on C5 equatorial; C9 on C8 equatorial | 0.017
- 3: C1-Si2-C5-C6 58°; C7-C8-C9-C10 -63°; C8-C9-C10-O11 0°; C9-C10-O12-H32 -180°; Si2 on C5 equatorial; C9 on C8 equatorial | 0.055
- 4: C1-Si2-C5-C6 177°; C7-C8-C9-C10 -64°; C8-C9-C10-O11 81°; C9-C10-O12-H32 179°; Si2 on C5 equatorial; C9 on C8 equatorial | 0.060
- 5: C1-Si2-C5-C6 58°; C7-C8-C9-C10 167°; C8-C9-C10-O11 -13°; C9-C10-O12-H32 -2°; Si2 on C5 equatorial; C9 on C8 equatorial | 0.205

**C[Si](C)(C)[C@H]1CC[C@H](CCl)CC1**

- 1: C1-Si2-C5-C6 -62°; C7-C8-C9-Cl10 65°; Si2 on C5 equatorial; C9 on C8 equatorial | 0.000
- 2: C1-Si2-C5-C6 58°; C7-C8-C9-Cl10 -63°; Si2 on C5 equatorial; C9 on C8 equatorial | 0.013
- 3: C1-Si2-C5-C6 -70°; C7-C8-C9-Cl10 170° | 0.256
- 4: C1-Si2-C5-C6 -56°; C7-C8-C9-Cl10 176° | 0.285
- 5: C1-Si2-C5-C6 171°; C7-C8-C9-Cl10 -67° | 0.286

**C[Si](C)(C)[C@H]1CC[C@@H](CO)CC1**

- 1: C1-Si2-C5-C6 57°; C7-C8-C9-O10 -60°; C8-C9-O10-H30 -58°; Si2 on C5 equatorial; C9 on C8 axial | 0.000
- 2: C1-Si2-C5-C6 58°; C7-C8-C9-O10 -173°; C8-C9-O10-H30 -70°; Si2 on C5 equatorial; C9 on C8 axial | 0.014
- 3: C1-Si2-C5-C6 58°; C7-C8-C9-O10 64°; C8-C9-O10-H30 -179°; Si2 on C5 equatorial; C9 on C8 axial | 0.066
- 4: C1-Si2-C5-C6 58°; C7-C8-C9-O10 66°; C8-C9-O10-H30 -73°; Si2 on C5 equatorial; C9 on C8 axial | 0.097
- 5: C1-Si2-C5-C6 -56°; C7-C8-C9-O10 -174°; C8-C9-O10-H30 64° | 0.171